# Reaction thermochemistry, computed (gas phase, 298.15 K, ±3 kJ/mol)

reaction	type	heat of reaction (kJ/mol)
N#CC1CCC(=O)C(F)C1 + O = NC(=O)C1CCC(=O)C(F)C1	addition of water to the C≡N bond	-76.8
N#CC1CCC(=O)C(F)C1 + [H][H] = N#CC1CCC(O)C(F)C1	hydrogenation of the C=O bond	-89.0
N#CC1CCC(=O)C(F)C1 + NO = N#CC1CCC(=NO)C(F)C1 + O	oxime formation	-52.7
N#CC1CCC(=O)C(F)C1 + ClCl = N#CC1CCC(=O)C(F)(Cl)C1 + Cl	chlorination of a saturated carbon	-123.7